## Calculated vibrations of C[Si](C)(C)[C@H]1CC[C@H](CO)C1=O, C9H18O2Si (gas phase, harmonic)

Vibrational wavenumbers, cm⁻¹: 32, 42, 94, 109, 148, 151, 162, 167, 170, 180, 201, 212, 220, 254, 289, 326, 405, 452, 536, 568, 600, 628, 675, 681, 694, 706, 715, 759, 780, 803, 863, 867, 875, 886, 926, 961, 992, 1003, 1064, 1084, 1094, 1121, 1178, 1189, 1211, 1229, 1272, 1289, 1290, 1295, 1297, 1333, 1348, 1366, 1393, 1455, 1456, 1460, 1462, 1468, 1472, 1478, 1497, 1509, 1517, 1754, 2994, 3013, 3025, 3028, 3029, 3030, 3037, 3040, 3091, 3105, 3108, 3110, 3110, 3110, 3112, 3113, 3124, 3762
Zero-point energy: 161.0 kcal/mol
Entropy at 298.15 K (vibrations below 60 cm^-1 counted as 60): 510.8 J/(mol K)
Rotational constants (GHz): 1.369, 0.517, 0.443